Computed bonds broken and formed (gas phase, 298.15 K, bond dissociation enthalpies in kJ/mol, from a machine-learned potential, ±2 kJ/mol):

CCCC(=O)OCC(F)(F)F + hydrogen ([H][H]) -> ethane (CC) + CC(=O)OCC(F)(F)F: ΔH -41.2 kJ/mol
  broken: C-C in CCCC(=O)OCC(F)(F)F 360.2, H-H in hydrogen ([H][H]) 435.4
  formed: C-H in ethane (CC) 422.8, C-H in CC(=O)OCC(F)(F)F 414.0

CCCC(=O)OCC(N)=O + hydrogen bromide (Br) -> CCCBr + NC(=O)COC=O: ΔH 45.1 kJ/mol
  broken: C-C in CCCC(=O)OCC(N)=O 395.7, Br-H in hydrogen bromide (Br) 364.7
  formed: C-Br in CCCBr 298.8, C-H in NC(=O)COC=O 416.5